Computed positions (Å), relaxed molecules. Atoms in no particular order

atom x y z
F1 1.926 2.954 0.571
H2 1.134 -0.474 -1.134
H3 2.193 1.007 0.897
C4 1.839 1.692 0.128
H5 -2.476 -2.174 0.838
N6 -1.604 -2.005 1.304
F7 2.645 1.574 -0.966
C8 0.226 0.122 -1.139
H9 -1.507 -2.272 2.265
H10 0.051 0.456 -2.163
C11 -0.957 -0.685 -0.635
C12 0.406 1.358 -0.286
O13 -0.514 2.052 0.064
C14 -0.677 -1.170 0.774
O15 0.325 -0.838 1.382
H16 -1.158 -1.536 -1.284
H17 -1.854 -0.062 -0.615

Bonds of each atom but hydrogen, with their lengths:
F1: C4 1.340
C4: F1 1.340, H3 1.089, F7 1.364, C12 1.529
N6: H5 1.003, H9 1.002, C14 1.356
F7: C4 1.364
C8: H2 1.086, H10 1.091, C11 1.518, C12 1.513
C11: C8 1.518, C14 1.516, H16 1.089, H17 1.092
C12: C4 1.529, C8 1.513, O13 1.204
O13: C12 1.204
C14: N6 1.356, C11 1.516, O15 1.218
O15: C14 1.218

Double bonds: C12=O13, C14=O15

SMILES: NC(=O)CCC(=O)C(F)F

Atoms in the order of the SMILES: N6, C14, O15, C11, C8, C12, O13, C4, F1, F7

---

atom x y z
C1 2.476 2.078 -1.796
H2 3.929 2.329 1.696
C3 3.574 2.867 -1.478
C4 -0.812 -0.729 -2.430
H5 -1.172 -1.055 -3.397
H6 -1.212 0.354 2.366
H7 -1.785 -1.112 3.175
C8 -1.804 -1.257 1.036
H9 -0.733 -3.148 1.113
N10 -1.491 -1.154 -1.370
C11 2.396 1.429 0.494
H12 -0.171 -1.061 2.453
H13 -2.194 -3.182 0.112
H14 1.948 0.876 1.305
H15 4.058 3.457 -2.246
C16 -1.203 -0.733 2.335
H17 2.108 2.071 -2.811
H18 -3.833 -1.171 1.763
C19 3.499 2.244 0.706
C20 -1.036 -0.755 -0.172
C21 -3.258 -0.791 0.918
C22 0.306 0.087 -2.329
C23 0.695 0.461 -1.049
N24 4.095 2.960 -0.252
H25 0.845 0.396 -3.212
H26 -3.706 -1.157 -0.004
C27 -1.761 -2.789 1.030
H28 -2.324 -3.174 1.880
H29 -3.319 0.298 0.927
N30 0.021 0.031 0.026
C31 1.865 1.332 -0.790

Bonds of each atom but hydrogen, with their lengths:
C1: C3 1.389, H17 1.080, C31 1.394
C3: C1 1.389, H15 1.083, N24 1.335
C4: H5 1.082, N10 1.329, C22 1.388
C8: C16 1.524, C20 1.517, C21 1.531, C27 1.533
N10: C4 1.329, C20 1.342
C11: H14 1.079, C19 1.388, C31 1.393
C16: H6 1.087, H7 1.090, C8 1.524, H12 1.089
C19: H2 1.083, C11 1.388, N24 1.336
C20: C8 1.517, N10 1.342, N30 1.332
C21: C8 1.531, H18 1.090, H26 1.088, H29 1.091
C22: C4 1.388, C23 1.389, H25 1.080
C23: C22 1.389, N30 1.340, C31 1.481
N24: C3 1.335, C19 1.336
C27: C8 1.533, H9 1.092, H13 1.088, H28 1.090
N30: C20 1.332, C23 1.340
C31: C1 1.394, C11 1.393, C23 1.481

Aromatic bonds: C1:C3, C1:C31, C3:N24, C4:N10, C4:C22, N10:C20, C11:C19, C11:C31, C19:N24, C20:N30, C22:C23, C23:N30

SMILES: CC(C)(C)c1nccc(-c2ccncc2)n1

Atoms in the order of the SMILES: C16, C8, C27, C21, C20, N10, C4, C22, C23, C31, C11, C19, N24, C3, C1, N30

---

atom x y z
O1 -1.890 -1.133 -0.251
C2 -0.262 0.949 -0.236
H3 0.410 3.718 -1.538
H4 -1.159 3.187 -0.911
H5 -1.974 -3.531 1.028
H6 2.468 2.435 -0.709
H7 2.011 2.727 0.978
C8 -0.717 -1.241 0.067
H9 -1.302 1.064 -0.539
C10 -0.122 -2.571 0.458
H11 0.740 -2.765 -0.180
C12 -0.111 3.327 -0.664
N13 0.464 2.065 -0.258
C14 1.862 2.071 0.121
C15 -1.134 -3.687 0.359
N16 0.219 -0.204 0.119
H17 0.267 -2.485 1.474
H18 -1.509 -3.799 -0.652
Cl19 -0.383 -5.246 0.816
H20 -0.032 4.057 0.142
H21 2.155 1.059 0.376

Bonds of each atom but hydrogen, with their lengths:
O1: C8 1.220
C2: H9 1.089, N13 1.332, N16 1.299
C8: O1 1.220, C10 1.509, N16 1.398
C10: C8 1.509, H11 1.090, C15 1.510, H17 1.091
C12: H3 1.090, H4 1.086, N13 1.445, H20 1.090
N13: C2 1.332, C12 1.445, C14 1.448
C14: H6 1.090, H7 1.089, N13 1.448, H21 1.084
C15: H5 1.085, C10 1.510, H18 1.084, Cl19 1.790
N16: C2 1.299, C8 1.398
Cl19: C15 1.790

Double bonds: O1=C8, C2=N16

SMILES: CN(C)/C=N/C(=O)CCCl

Atoms in the order of the SMILES: C14, N13, C12, C2, N16, C8, O1, C10, C15, Cl19

---

atom x y z
H1 2.584 2.219 0.801
H2 0.096 0.268 -0.474
O3 0.170 -0.656 -2.795
H4 -1.875 -1.030 1.590
H5 -1.200 -2.244 -4.144
C6 -0.676 -0.401 -0.115
C7 -0.752 -1.333 -2.383
O8 1.527 0.987 2.100
H9 2.396 2.840 2.451
N10 -1.427 -2.214 -3.167
C11 -1.218 -1.277 -0.968
H12 3.485 1.457 2.143
H13 -2.254 -2.679 -2.845
N14 -0.658 0.467 2.166
C15 2.563 1.948 1.853
C16 0.302 1.424 1.801
O17 0.041 2.509 1.352
C18 -1.105 -0.331 1.278
H19 -2.000 -1.955 -0.643

Bonds of each atom but hydrogen, with their lengths:
O3: C7 1.216
C6: H2 1.083, C11 1.337, C18 1.459
C7: O3 1.216, N10 1.359, C11 1.491
O8: C15 1.435, C16 1.335
N10: H5 1.003, C7 1.359, H13 1.002
C11: C6 1.337, C7 1.491, H19 1.085
N14: C16 1.404, C18 1.275
C15: H1 1.087, O8 1.435, H9 1.087, H12 1.084
C16: O8 1.335, N14 1.404, O17 1.203
O17: C16 1.203
C18: H4 1.086, C6 1.459, N14 1.275

Double bonds: O3=C7, C6=C11, N14=C18, C16=O17

SMILES: COC(=O)/N=C\C=C\C(N)=O

Atoms in the order of the SMILES: C15, O8, C16, O17, N14, C18, C6, C11, C7, N10, O3

---

atom x y z
H1 -1.434 1.327 -1.504
C2 0.374 -0.766 3.118
H3 0.818 0.436 -2.720
H4 -0.723 -1.605 -1.059
H5 2.237 -0.479 1.943
H6 0.055 1.410 3.050
C7 -1.621 0.273 -1.703
C8 -0.414 -0.573 -1.241
H9 -1.790 -0.980 -3.493
H10 -1.227 0.894 0.943
H11 -1.359 0.687 -3.914
H12 0.101 -0.817 4.160
C13 -1.257 -0.089 -3.160
C14 1.651 -0.063 2.749
C15 -0.170 0.669 1.025
H16 0.665 -1.297 -3.105
H17 1.550 1.538 0.384
N18 0.628 1.364 -0.005
C19 0.165 -0.435 -2.669
H20 0.097 -1.626 2.527
H21 2.231 0.380 3.542
C22 0.327 0.568 2.426
H23 -2.607 -0.006 -1.336
H24 1.280 -0.714 0.136
C25 0.420 -0.093 -0.092

Bonds of each atom but hydrogen, with their lengths:
C2: H12 1.078, C14 1.504, H20 1.080, C22 1.504
C7: H1 1.089, C8 1.545, C13 1.545, H23 1.088
C8: H4 1.093, C7 1.545, C19 1.547, C25 1.499
C13: C7 1.545, H9 1.090, H11 1.087, C19 1.544
C14: C2 1.504, H5 1.080, H21 1.078, C22 1.502
C15: H10 1.084, N18 1.477, C22 1.490, C25 1.475
N18: C15 1.477, H17 1.016, C25 1.474
C19: H3 1.090, C8 1.547, C13 1.544, H16 1.088
C22: C2 1.504, H6 1.083, C14 1.502, C15 1.490
C25: C8 1.499, C15 1.475, N18 1.474, H24 1.085

SMILES: C1CC([C@H]2N[C@@H]2C2CC2)C1

Atoms in the order of the SMILES: C13, C19, C8, C25, N18, C15, C22, C14, C2, C7

---

atom x y z
C1 -0.554 -2.170 -1.322
C2 -1.482 -0.535 0.700
C3 1.024 4.148 2.271
C4 -2.509 -3.744 -1.054
C5 2.259 2.670 0.463
H6 -3.402 -3.474 -1.620
C7 3.456 3.046 -0.028
C8 1.598 3.482 1.443
H9 -0.184 -2.804 -2.117
H10 2.156 0.869 -0.716
C11 -0.297 -0.187 0.046
H12 -1.909 -4.406 -1.674
C13 0.153 -1.026 -0.979
H14 -2.833 -4.299 -0.174
H15 1.058 -0.787 -1.518
H16 -1.850 0.102 1.495
C17 -2.186 -1.680 0.354
C18 1.604 1.444 0.017
C19 0.407 1.026 0.460
C20 -1.734 -2.517 -0.664
H21 3.935 3.955 0.302
H22 -0.099 1.634 1.204
H23 3.958 2.439 -0.766
H24 -3.099 -1.925 0.882
H25 0.529 4.742 2.997

Bonds of each atom but hydrogen, with their lengths:
C1: H9 1.082, C13 1.388, C20 1.395
C2: C11 1.398, H16 1.083, C17 1.388
C3: C8 1.208, H25 1.061
C4: H6 1.091, H12 1.087, H14 1.090, C20 1.503
C5: C7 1.347, C8 1.434, C18 1.460
C7: C5 1.347, H21 1.079, H23 1.079
C8: C3 1.208, C5 1.434
C11: C2 1.398, C13 1.399, C19 1.462
C13: C1 1.388, C11 1.399, H15 1.080
C17: C2 1.388, C20 1.393, H24 1.083
C18: C5 1.460, H10 1.083, C19 1.343
C19: C11 1.462, C18 1.343, H22 1.086
C20: C1 1.395, C4 1.503, C17 1.393

Double bonds: C5=C7, C18=C19
Triple bond: C3#C8
Aromatic bonds: C1:C13, C1:C20, C2:C11, C2:C17, C11:C13, C17:C20

SMILES: C#CC(=C)/C=C/c1ccc(C)cc1

Atoms in the order of the SMILES: C3, C8, C5, C7, C18, C19, C11, C13, C1, C20, C4, C17, C2